## Bonds broken and formed, computed (gas phase, 298.15 K, bond dissociation enthalpies in kJ/mol, ±2 kJ/mol)

COC(=O)c1ccc(Br)o1 + ClCl (chlorine) → Cl (hydrogen chloride) + O=C(OCCl)c1ccc(Br)o1: ΔH -116 kJ/mol
  broken: H-C in COC(=O)c1ccc(Br)o1 416, Cl-Cl in ClCl (chlorine) 242
  formed: H-Cl in Cl (hydrogen chloride) 431, C-Cl in O=C(OCCl)c1ccc(Br)o1 343